Computed geometry and vibrations (gas phase, Å, at the energy minimum)

CC(=O)[C@]1(C(F)(F)F)NC[C@]2(F)S[C@@](C=O)(CN)[C@H](N)[C@@H]21, C11H15F4N3O2S:

36
C11H15F4N3O2S
C -1.867 2.366 1.854
C -0.707 2.101 0.939
O 0.390 2.582 1.101
C -0.981 1.289 -0.352
C -0.999 2.321 -1.496
F -1.976 3.221 -1.282
F -1.257 1.748 -2.679
F 0.141 2.987 -1.625
N -2.220 0.527 -0.299
C -2.173 -0.547 -1.293
C -0.692 -0.927 -1.331
F -0.284 -1.013 -2.660
S -0.327 -2.478 -0.484
C 1.182 -1.784 0.248
C 1.565 -2.571 1.477
O 1.090 -3.636 1.784
C 2.357 -1.831 -0.751
N 3.554 -1.216 -0.179
C 0.768 -0.346 0.633
N -0.119 -0.292 1.783
C 0.081 0.212 -0.625
H -1.508 2.900 2.728
H -2.341 1.432 2.137
H -2.603 2.982 1.333
H -3.048 1.101 -0.376
H -2.463 -0.238 -2.298
H -2.803 -1.375 -0.976
H 2.359 -2.104 2.086
H 2.067 -1.282 -1.645
H 2.498 -2.871 -1.056
H 4.142 -1.902 0.272
H 4.111 -0.781 -0.899
H 1.655 0.243 0.858
H 0.393 -0.379 2.650
H -0.823 -1.020 1.739
H 0.840 0.580 -1.313

Harmonic vibrations (cm^-1): 52, 57, 60, 71, 101, 115, 120, 147, 151, 162, 174, 184, 192, 208, 211, 253, 270, 282, 289, 310, 326, 344, 348, 360, 372, 403, 410, 463, 509, 516, 528, 540, 558, 581, 623, 628, 656, 682, 698, 744, 769, 818, 838, 866, 880, 913, 938, 956, 962, 984, 1037, 1045, 1053, 1064, 1068, 1087, 1099, 1104, 1136, 1161, 1177, 1194, 1200, 1219, 1236, 1237, 1257, 1271, 1278, 1294, 1306, 1348, 1351, 1370, 1391, 1398, 1409, 1434, 1463, 1478, 1482, 1505, 1528, 1646, 1670, 1772, 1774, 2939, 3031, 3047, 3054, 3106, 3108, 3113, 3118, 3134, 3176, 3495, 3528, 3558, 3598, 3614
Zero-point energy: 171.2 kcal/mol
Entropy at 298.15 K (vibrations below 60 cm^-1 counted as 60): 617.7 J/(mol K)
Rotational constants (GHz): 0.488, 0.234, 0.216

CC(=O)[C@]1(C(F)(F)F)NC[C@@]2(F)S[C@](C=O)(CN)[C@@H](N)[C@H]12, C11H15F4N3O2S:

36
C11H15F4N3O2S
C 2.949 0.498 -0.439
C 2.483 -0.350 0.711
O 3.096 -1.332 1.052
C 1.227 0.064 1.532
C 1.459 1.456 2.122
F 2.621 1.517 2.770
F 1.494 2.406 1.165
F 0.495 1.801 2.968
N 1.047 -0.862 2.656
C -0.245 -1.558 2.523
C -0.552 -1.416 1.051
F 0.329 -2.261 0.362
S -2.185 -1.587 0.356
C -1.815 -0.343 -0.964
C -2.857 0.750 -0.769
O -3.721 0.983 -1.579
C -1.927 -0.983 -2.341
N -1.590 0.007 -3.365
C -0.388 0.239 -0.707
N -0.407 1.645 -1.081
C -0.129 0.012 0.775
H 3.490 1.358 -0.042
H 3.627 -0.094 -1.046
H 2.129 0.876 -1.042
H 1.809 -1.529 2.604
H -1.017 -1.065 3.113
H -0.154 -2.594 2.838
H -2.808 1.285 0.189
H -2.927 -1.408 -2.458
H -1.207 -1.799 -2.386
H -2.395 0.600 -3.525
H -1.380 -0.455 -4.238
H 0.309 -0.365 -1.297
H 0.405 2.142 -0.744
H -0.448 1.709 -2.091
H -0.816 0.656 1.330

Harmonic vibrations (cm^-1): 31, 53, 78, 91, 102, 120, 129, 148, 158, 162, 180, 209, 219, 240, 259, 279, 292, 307, 313, 324, 336, 347, 370, 381, 388, 407, 416, 448, 467, 501, 506, 552, 560, 582, 606, 620, 664, 733, 755, 780, 813, 844, 858, 887, 898, 919, 947, 960, 978, 1001, 1003, 1038, 1048, 1060, 1070, 1096, 1106, 1124, 1155, 1169, 1177, 1185, 1202, 1215, 1233, 1254, 1271, 1285, 1315, 1334, 1345, 1353, 1360, 1380, 1404, 1406, 1420, 1433, 1477, 1491, 1500, 1501, 1506, 1643, 1651, 1764, 1777, 2991, 3018, 3027, 3060, 3061, 3070, 3097, 3140, 3142, 3174, 3506, 3507, 3509, 3596, 3615
Zero-point energy: 172.2 kcal/mol
Entropy at 298.15 K (vibrations below 60 cm^-1 counted as 60): 603.1 J/(mol K)
Rotational constants (GHz): 0.477, 0.229, 0.214

CC(=O)[C@]1(C(F)(F)F)NC[C@@]2(F)S[C@](C=O)(CN)[C@@H](N)[C@@H]12, C11H15F4N3O2S:

36
C11H15F4N3O2S
C -1.774 -0.654 -2.701
C -2.187 0.367 -1.680
O -2.893 1.306 -1.956
C -1.678 0.249 -0.197
C -2.511 -0.859 0.455
F -2.390 -0.918 1.778
F -3.810 -0.690 0.188
F -2.159 -2.063 -0.022
N -1.858 1.513 0.499
C -0.662 2.353 0.231
C 0.344 1.425 -0.456
F 0.276 1.655 -1.831
S 2.071 1.505 0.069
C 2.040 -0.135 0.882
C 2.698 -0.017 2.257
O 2.906 -0.992 2.935
C 2.810 -1.196 0.088
N 2.299 -1.365 -1.267
C 0.533 -0.439 1.119
N 0.128 0.310 2.310
C -0.163 0.018 -0.165
H -1.735 -1.658 -2.289
H -0.774 -0.396 -3.050
H -2.463 -0.608 -3.538
H -2.687 1.964 0.130
H -0.255 2.724 1.167
H -0.892 3.187 -0.431
H 2.967 0.995 2.595
H 2.706 -2.138 0.626
H 3.873 -0.927 0.117
H 2.518 -0.540 -1.814
H 2.764 -2.146 -1.710
H 0.412 -1.520 1.237
H -0.834 0.616 2.244
H 0.208 -0.274 3.130
H 0.174 -0.652 -0.951

Harmonic vibrations (cm^-1): 29, 43, 53, 74, 88, 103, 113, 118, 136, 162, 183, 198, 201, 221, 248, 269, 280, 294, 308, 310, 321, 333, 349, 362, 372, 386, 407, 450, 475, 513, 522, 544, 569, 578, 586, 636, 678, 736, 738, 757, 819, 852, 887, 899, 906, 933, 953, 960, 964, 998, 1009, 1012, 1028, 1050, 1085, 1091, 1106, 1140, 1150, 1172, 1174, 1184, 1199, 1216, 1222, 1237, 1248, 1270, 1302, 1315, 1339, 1350, 1374, 1385, 1396, 1400, 1400, 1426, 1476, 1479, 1489, 1504, 1509, 1650, 1671, 1765, 1779, 2984, 2990, 3033, 3058, 3072, 3090, 3135, 3135, 3140, 3174, 3489, 3509, 3517, 3582, 3597
Zero-point energy: 171.6 kcal/mol
Entropy at 298.15 K (vibrations below 60 cm^-1 counted as 60): 617.9 J/(mol K)
Rotational constants (GHz): 0.463, 0.253, 0.222